Enthalpies of homolysis of C#CC(C=O)NC(=O)c1ccccc1, calculated (isolated molecules, 298.15 K, ±0.6 kcal/mol)

{"bond": "C-C", "radicals_formed": "[C]#C + O=C[CH]NC(=O)c1ccccc1", "enthalpy_of_homolysis_kcal_per_mol": 100.1}
{"bond": "C-C", "radicals_formed": "C#C[CH]NC(=O)c1ccccc1 + formyl radical, [CH]=O", "enthalpy_of_homolysis_kcal_per_mol": 64.3}
{"bond": "C-N", "radicals_formed": "C#C[CH]C=O + [NH]C(=O)c1ccccc1", "enthalpy_of_homolysis_kcal_per_mol": 75.5}
{"bond": "C-N", "radicals_formed": "C#CC([NH])C=O + O=[C]c1ccccc1", "enthalpy_of_homolysis_kcal_per_mol": 97.3}
{"bond": "C-C", "radicals_formed": "C#CC(C=O)N[C]=O + phenyl radical, [c]1ccccc1", "enthalpy_of_homolysis_kcal_per_mol": 102.4}
{"bond": "C-H", "radicals_formed": "[C]#CC(C=O)NC(=O)c1ccccc1 + hydrogen atom, [H]", "enthalpy_of_homolysis_kcal_per_mol": 133.1}
{"bond": "C-H", "radicals_formed": "C#C[C](C=O)NC(=O)c1ccccc1 + hydrogen atom, [H]", "enthalpy_of_homolysis_kcal_per_mol": 73.2}
{"bond": "C-H", "radicals_formed": "C#CC([C]=O)NC(=O)c1ccccc1 + hydrogen atom, [H]", "enthalpy_of_homolysis_kcal_per_mol": 91.3}
{"bond": "N-H", "radicals_formed": "C#CC(C=O)[N]C(=O)c1ccccc1 + hydrogen atom, [H]", "enthalpy_of_homolysis_kcal_per_mol": 108.8}
{"bond": "C-H", "radicals_formed": "C#CC(C=O)NC(=O)c1[c]cccc1 + hydrogen atom, [H]", "enthalpy_of_homolysis_kcal_per_mol": 111.2}
{"bond": "C-H", "radicals_formed": "C#CC(C=O)NC(=O)c1c[c]ccc1 + hydrogen atom, [H]", "enthalpy_of_homolysis_kcal_per_mol": 112.9}
{"bond": "C-H", "radicals_formed": "C#CC(C=O)NC(=O)c1cc[c]cc1 + hydrogen atom, [H]", "enthalpy_of_homolysis_kcal_per_mol": 112.9}